**Computed enthalpies of isomers (isolated molecules, 298.15 K)**

C18H27NO2S3 (±1.4 kJ/mol):

{"isomer": "O=C[C@@]12C[C@@H]3CSC[C@@H](CCO)[C@@H]3[C@@H]1S[C@@H](/N=C\\[C@H]1CCSC1)C2", "enthalpy_above_the_lowest_of_these_kj_per_mol": 27.9}
{"isomer": "O=C[C@@]12C[C@@H]3CSC[C@H](CCO)[C@@H]3[C@@H]1S[C@H](/N=C/[C@@H]1CCSC1)C2", "enthalpy_above_the_lowest_of_these_kj_per_mol": 18.5}
{"isomer": "O=C[C@@]12C[C@@H]3CSC[C@@H](CCO)[C@H]3[C@@H]1S[C@@H](/N=C\\[C@H]1CCSC1)C2", "enthalpy_above_the_lowest_of_these_kj_per_mol": 15.5}
{"isomer": "O=C[C@@]12C[C@@H]3CSC[C@H](CCO)[C@H]3[C@@H]1S[C@@H](/N=C/[C@@H]1CCSC1)C2", "enthalpy_above_the_lowest_of_these_kj_per_mol": 0.0}

C11H25N (±2 kJ/mol):

{"isomer": "CN(C)CCCCCC(C)(C)C", "enthalpy_above_the_lowest_of_these_kj_per_mol": 54.9}
{"isomer": "CC(C)(C)C[C@@H](CN)C(C)(C)C", "enthalpy_above_the_lowest_of_these_kj_per_mol": 12.7}
{"isomer": "CC(C)(C)CC(N)CC(C)(C)C", "enthalpy_above_the_lowest_of_these_kj_per_mol": 0.0}

C14H14O (±1 kJ/mol):

{"isomer": "O=C/C=C/C=C\\C=C/Cc1ccccc1", "enthalpy_above_the_lowest_of_these_kj_per_mol": 14.5}
{"isomer": "O=C/C=C/C=C/C=C\\Cc1ccccc1", "enthalpy_above_the_lowest_of_these_kj_per_mol": 6.5}
{"isomer": "O=C/C=C/C=C\\C=C\\Cc1ccccc1", "enthalpy_above_the_lowest_of_these_kj_per_mol": 5.3}
{"isomer": "O=C/C=C/C=C/C=C/Cc1ccccc1", "enthalpy_above_the_lowest_of_these_kj_per_mol": 0.0}

C10H15N5OS (±1.1 kJ/mol):

{"isomer": "O=C(Nc1cnsn1)[C@@H]1CC[C@@H]2CCN[C@H]2N1", "enthalpy_above_the_lowest_of_these_kj_per_mol": 16.7}
{"isomer": "O=C(Nc1cnsn1)[C@@H]1CC[C@H]2CCN[C@@H]2N1", "enthalpy_above_the_lowest_of_these_kj_per_mol": 1.4}
{"isomer": "O=C(Nc1cnsn1)[C@@H]1CC[C@@H]2CCN[C@@H]2N1", "enthalpy_above_the_lowest_of_these_kj_per_mol": 1.1}
{"isomer": "O=C(Nc1cnsn1)[C@@H]1CC[C@H]2CCN[C@H]2N1", "enthalpy_above_the_lowest_of_these_kj_per_mol": 0.0}

C11H10N2O2S2 (±3 kJ/mol):

{"isomer": "CS(=O)(=O)c1ccsc1/C=C/c1ccnnc1", "enthalpy_above_the_lowest_of_these_kj_per_mol": 129.9}
{"isomer": "O=S(=O)(c1ncsn1)c1cccc2c1CCC2", "enthalpy_above_the_lowest_of_these_kj_per_mol": 0.0}

C9H14O2 (±0.9 kJ/mol):

{"isomer": "CC(=O)O[C@@H]1C=CCC[C@@H]1C", "enthalpy_above_the_lowest_of_these_kj_per_mol": 2.6}
{"isomer": "CC(=O)O[C@@H]1C=CCC[C@H]1C", "enthalpy_above_the_lowest_of_these_kj_per_mol": 0.0}

C21H36N2 (±1.4 kJ/mol):

{"isomer": "C1CC[C@@H]2C[C@@H]3C[C@H](N[C@@]45CCNC[C@H]4CC5)C[C@@H]3C[C@@H]2CC1", "enthalpy_above_the_lowest_of_these_kj_per_mol": 53.2}
{"isomer": "C1CC[C@@H]2C[C@@H]3CC(N[C@]45CCNC[C@@H]4CC5)C[C@H]3C[C@H]2CC1", "enthalpy_above_the_lowest_of_these_kj_per_mol": 46.7}
{"isomer": "C1CC[C@@H]2C[C@@H]3CC(N[C@@]45CCNC[C@H]4CC5)C[C@H]3C[C@H]2CC1", "enthalpy_above_the_lowest_of_these_kj_per_mol": 44.2}
{"isomer": "C1CC[C@@H]2C[C@@H]3C[C@@H](N[C@]45CCNC[C@H]4CC5)C[C@H]3C[C@@H]2CC1", "enthalpy_above_the_lowest_of_these_kj_per_mol": 0.0}

C15H22 (±1 kJ/mol):

{"isomer": "CC(C)/C=C\\c1cccc(C(C)(C)C)c1", "enthalpy_above_the_lowest_of_these_kj_per_mol": 6.3}
{"isomer": "CC(C)/C=C/c1cccc(C(C)(C)C)c1", "enthalpy_above_the_lowest_of_these_kj_per_mol": 0.0}